Conformers, computed (isolated molecules, atoms numbered as in the SMILES, hydrogens last, ±0.1 kcal/mol)

NC(=O)[C@H]1CC(=O)N(Br)C1

conformer: shape | energy above the lowest (kcal/mol)
- 1: H11-N1-C2-O3 177°; N1-C2-C4-C5 126° | 0.00
- 2: H11-N1-C2-O3 -3°; N1-C2-C4-C5 -74° | 0.43
- 3: H11-N1-C2-O3 0°; N1-C2-C4-C5 64° | 1.36
- 4: H11-N1-C2-O3 6°; N1-C2-C4-C5 172° | 1.76

CC(C)(C)/C=N\OC(=O)Cc1ccncc1

- 1: C1-C2-C5-N6 180°; C5-N6-O7-C8 169°; N6-O7-C8-O9 -2°; O7-C8-C10-C11 47°; C8-C10-C11-C12 -110° | 0.00
- 2: C1-C2-C5-N6 -62°; C5-N6-O7-C8 -167°; N6-O7-C8-O9 -177°; O7-C8-C10-C11 73°; C8-C10-C11-C12 -125° | 0.05
- 3: C1-C2-C5-N6 61°; C5-N6-O7-C8 173°; N6-O7-C8-O9 178°; O7-C8-C10-C11 -77°; C8-C10-C11-C12 -58° | 0.06
- 4: C1-C2-C5-N6 -59°; C5-N6-O7-C8 166°; N6-O7-C8-O9 176°; O7-C8-C10-C11 -73°; C8-C10-C11-C12 126° | 0.07
- 5: C1-C2-C5-N6 -59°; C5-N6-O7-C8 164°; N6-O7-C8-O9 177°; O7-C8-C10-C11 -70°; C8-C10-C11-C12 -49° | 0.08

CN(C)/C(=C/c1cscn1)NC(=O)[C@]1(S(C)(=O)=O)CCCOC1

- 1: C1-N2-C4-C5 10°; C4-C5-C6-C7 169°; N2-C4-N11-C12 33°; C4-N11-C12-O13 -5°; N11-C12-C14-S15 96°; C12 on C14 axial; S15 on C14 equatorial; hydrogen bond N11-H···N10 1.94 Å | 0.00
- 2: C1-N2-C4-C5 140°; C4-C5-C6-C7 -168°; N2-C4-N11-C12 -40°; C4-N11-C12-O13 8°; N11-C12-C14-S15 -75°; C12 on C14 axial; S15 on C14 equatorial; hydrogen bond N11-H···N10 1.88 Å | 1.64
- 3: C1-N2-C4-C5 -127°; C4-C5-C6-C7 10°; N2-C4-N11-C12 77°; C4-N11-C12-O13 13°; N11-C12-C14-S15 -116°; C12 on C14 axial; S15 on C14 equatorial; hydrogen bond N11-H···O22 2.16 Å | 3.23
- 4: C1-N2-C4-C5 8°; C4-C5-C6-C7 174°; N2-C4-N11-C12 42°; C4-N11-C12-O13 -6°; N11-C12-C14-S15 54°; hydrogen bond N11-H···N10 2.04 Å; hydrogen bond N11-H···O17 2.29 Å | 3.66
- 5: C1-N2-C4-C5 7°; C4-C5-C6-C7 169°; N2-C4-N11-C12 42°; C4-N11-C12-O13 -9°; N11-C12-C14-S15 70°; C12 on C14 axial; S15 on C14 equatorial; hydrogen bond N11-H···N10 1.99 Å | 3.93

CN(C)/C(=C\c1cscn1)NC(=O)[C@]1(S(C)(=O)=O)CCCOC1

- 1: C1-N2-C4-C5 -113°; C4-C5-C6-C7 -159°; N2-C4-N11-C12 -153°; C4-N11-C12-O13 -11°; N11-C12-C14-S15 -111°; C12 on C14 axial; S15 on C14 equatorial; hydrogen bond N11-H···O22 2.24 Å | 0.00
- 2: C1-N2-C4-C5 152°; C4-C5-C6-C7 -3°; N2-C4-N11-C12 -60°; C4-N11-C12-O13 12°; N11-C12-C14-S15 -135°; C12 on C14 axial; S15 on C14 equatorial; hydrogen bond N11-H···O22 1.93 Å | 1.18
- 3: C1-N2-C4-C5 -116°; C4-C5-C6-C7 -157°; N2-C4-N11-C12 -150°; C4-N11-C12-O13 -12°; N11-C12-C14-S15 -50°; C12 on C14 equatorial; S15 on C14 axial; hydrogen bond N11-H···O17 1.98 Å | 2.29
- 4: C1-N2-C4-C5 -141°; C4-C5-C6-C7 0°; N2-C4-N11-C12 -180°; C4-N11-C12-O13 -3°; N11-C12-C14-S15 -59°; C12 on C14 equatorial; S15 on C14 axial; hydrogen bond N11-H···O18 2.05 Å | 3.15
- 5: C1-N2-C4-C5 -67°; C4-C5-C6-C7 -5°; N2-C4-N11-C12 -59°; C4-N11-C12-O13 3°; N11-C12-C14-S15 -144°; hydrogen bond N11-H···O22 2.02 Å | 3.29

O=C(NC(=O)c1cnncn1)Nc1cccc2ncoc12

- 1: O1-C2-N3-C4 -179°; C2-N3-C4-O5 -1°; N3-C4-C6-C7 -180°; O1-C2-N12-C13 1°; C2-N12-C13-C14 -1°; hydrogen bond N12-H···O5 1.87 Å | 0.00
- 2: O1-C2-N3-C4 175°; C2-N3-C4-O5 1°; N3-C4-C6-C7 -179°; O1-C2-N12-C13 -2°; C2-N12-C13-C14 -131°; hydrogen bond N12-H···O5 1.90 Å | 2.44
- 3: O1-C2-N3-C4 179°; C2-N3-C4-O5 0°; N3-C4-C6-C7 180°; O1-C2-N12-C13 0°; C2-N12-C13-C14 -178°; hydrogen bond N12-H···O5 1.85 Å | 5.38

F[C@H](Cc1ccncc1)C(F)(F)F

- 1: F1-C2-C3-C4 65°; C2-C3-C4-C5 -83°; F1-C2-C10-F11 64° | 0.00
- 2: F1-C2-C3-C4 168°; C2-C3-C4-C5 -71°; F1-C2-C10-F11 66° | 1.10